Binding of pairs of molecules (computed, isolated molecules, best geometry found, against the relaxed molecules far apart, from a machine-learned potential, ±0.1 kcal/mol)

pair,energy gained on contact (kcal/mol),closest contact
[C-]#[N+]CSC with benzonitrile (N#Cc1ccccc1),6.1,H···N 2.36 Å
O[C@@H]([SiH3])Cl with OC=O,10.4,H···O 1.85 Å